Conformers (calculated, isolated molecules, atoms numbered as in the SMILES, hydrogens last, machine-learned potential, ±0.004 eV):

C=C/C=C(\Oc1ccccc1)C(N)=O:

| conformer | shape | energy above the lowest (eV) |
| --- | --- | --- |
| 1 | C1-C2-C3-C4 -179°; C3-C4-O5-C6 98°; C4-O5-C6-C7 -6°; C3-C4-C12-N13 172°; C4-C12-N13-H24 -6° | 0.000 |
| 2 | C1-C2-C3-C4 5°; C3-C4-O5-C6 94°; C4-O5-C6-C7 176°; C3-C4-C12-N13 172°; C4-C12-N13-H24 -177° | 0.126 |
| 3 | C1-C2-C3-C4 -3°; C3-C4-O5-C6 -99°; C4-O5-C6-C7 6°; C3-C4-C12-N13 -172°; C4-C12-N13-H24 178° | 0.126 |

c1cc(CCc2ncn[nH]2)c2n[nH]nc2c1:

| conformer | shape | energy above the lowest (eV) |
| --- | --- | --- |
| 1 | C2-C3-C4-C5 -75°; C3-C4-C5-C6 -67°; C4-C5-C6-N7 167°; hydrogen bond N10-H···N12 2.08 Å | 0.000 |
| 2 | C2-C3-C4-C5 -75°; C3-C4-C5-C6 -70°; C4-C5-C6-N7 170°; hydrogen bond N10-H···N12 2.07 Å | 0.000 |
| 3 | C2-C3-C4-C5 106°; C3-C4-C5-C6 -58°; C4-C5-C6-N7 -67° | 0.005 |
| 4 | C2-C3-C4-C5 112°; C3-C4-C5-C6 122°; C4-C5-C6-N7 119°; hydrogen bond N10-H···N12 2.09 Å | 0.026 |

CC(C)(C)CC(=O)SCO:

| conformer | shape | energy above the lowest (eV) |
| --- | --- | --- |
| 1 | C1-C2-C5-C6 175°; C2-C5-C6-O7 71°; C5-C6-S8-C9 177°; C6-S8-C9-O10 67°; S8-C9-O10-H24 -70°; hydrogen bond O10-H···O7 2.13 Å | 0.000 |
| 2 | C1-C2-C5-C6 62°; C2-C5-C6-O7 -2°; C5-C6-S8-C9 176°; C6-S8-C9-O10 68°; S8-C9-O10-H24 -71°; hydrogen bond O10-H···O7 2.16 Å | 0.037 |
| 3 | C1-C2-C5-C6 66°; C2-C5-C6-O7 -16°; C5-C6-S8-C9 -180°; C6-S8-C9-O10 -67°; S8-C9-O10-H24 71°; hydrogen bond O10-H···O7 2.15 Å | 0.037 |

COC(=O)/C=C\C(=O)OCc1ccco1:

| conformer | shape | energy above the lowest (eV) |
| --- | --- | --- |
| 1 | C1-O2-C3-O4 7°; O2-C3-C5-C6 79°; C5-C6-C7-O8 6°; C6-C7-O9-C10 179°; C7-O9-C10-C11 -81° | 0.000 |
| 2 | C1-O2-C3-O4 7°; O2-C3-C5-C6 80°; C5-C6-C7-O8 5°; C6-C7-O9-C10 -178°; C7-O9-C10-C11 81° | 0.000 |
| 3 | C1-O2-C3-O4 -8°; O2-C3-C5-C6 -52°; C5-C6-C7-O8 -39°; C6-C7-O9-C10 -176°; C7-O9-C10-C11 77° | 0.015 |
| 4 | C1-O2-C3-O4 0°; O2-C3-C5-C6 -171°; C5-C6-C7-O8 -108°; C6-C7-O9-C10 -175°; C7-O9-C10-C11 179° | 0.015 |
| 5 | C1-O2-C3-O4 0°; O2-C3-C5-C6 178°; C5-C6-C7-O8 101°; C6-C7-O9-C10 176°; C7-O9-C10-C11 179° | 0.016 |

C[Si](C)(C)[C@@H](CBr)C(=O)O:

| conformer | shape | energy above the lowest (eV) |
| --- | --- | --- |
| 1 | C1-Si2-C5-C6 70°; Si2-C5-C6-Br7 -169°; Si2-C5-C8-O9 -84°; C5-C8-O10-H23 -178° | 0.000 |
| 2 | C1-Si2-C5-C6 -29°; Si2-C5-C6-Br7 -65°; Si2-C5-C8-O9 -88°; C5-C8-O10-H23 -177° | 0.050 |
| 3 | C1-Si2-C5-C6 32°; Si2-C5-C6-Br7 57°; Si2-C5-C8-O9 -129°; C5-C8-O10-H23 179° | 0.093 |
| 4 | C1-Si2-C5-C6 -89°; Si2-C5-C6-Br7 61°; Si2-C5-C8-O9 33°; C5-C8-O10-H23 180° | 0.119 |
| 5 | C1-Si2-C5-C6 -178°; Si2-C5-C6-Br7 -79°; Si2-C5-C8-O9 83°; C5-C8-O10-H23 179° | 0.135 |

CC(C)[C@@H]1C[C@@H](/N=N/c2cnccn2)CN[C@@H](Cl)[C@@H](O)C1:

| conformer | shape | energy above the lowest (eV) |
| --- | --- | --- |
| 1 | C1-C2-C4-C5 71°; C5-C6-N7-N8 -117°; N7-N8-C9-C10 33°; C17-C19-O20-H41 61° | 0.000 |
| 2 | C1-C2-C4-C5 65°; C5-C6-N7-N8 -119°; N7-N8-C9-C10 30°; C17-C19-O20-H41 61° | 0.012 |
| 3 | C1-C2-C4-C5 71°; C5-C6-N7-N8 -125°; N7-N8-C9-C10 -149°; C17-C19-O20-H41 61° | 0.033 |
| 4 | C1-C2-C4-C5 175°; C5-C6-N7-N8 -122°; N7-N8-C9-C10 23°; C17-C19-O20-H41 69° | 0.081 |
| 5 | C1-C2-C4-C5 173°; C5-C6-N7-N8 118°; N7-N8-C9-C10 163°; C17-C19-O20-H41 68° | 0.138 |